**Proton affinities (computed, gas phase, 298.15 K, from a machine-learned potential, ±0.5 kcal/mol)**

CC(=O)OCNC(=O)CN=[N+]=[N-]:

{"ion_formed": "CC(=O)OCNC(=[OH+])CN=[N+]=[N-]", "atom": "O", "proton_affinity_kcal_per_mol": 208.4}

CCOc1cccnc1S(N)(=O)=O:

{"ion_formed": "CCOc1ccc[nH+]c1S(N)(=O)=O", "atom": "N", "proton_affinity_kcal_per_mol": 224.0}
{"ion_formed": "CCOc1cccnc1S(N)(=O)=[OH+]", "atom": "O", "proton_affinity_kcal_per_mol": 206.7}
{"ion_formed": "CC[OH+]c1cccnc1S(N)(=O)=O", "atom": "O", "proton_affinity_kcal_per_mol": 201.7}

COc1nc2ccc(C)cc2[nH]1:

{"ion_formed": "COc1[nH]c2cc(C)ccc2[nH+]1", "atom": "N", "proton_affinity_kcal_per_mol": 228.9}
{"ion_formed": "C[OH+]c1nc2ccc(C)cc2[nH]1", "atom": "O", "proton_affinity_kcal_per_mol": 176.3}

NC1CC(CO)OC1=O:

{"ion_formed": "[NH3+]C1CC(CO)OC1=O", "atom": "N", "proton_affinity_kcal_per_mol": 219.7}
{"ion_formed": "NC1CC(CO)OC1=[OH+]", "atom": "O", "proton_affinity_kcal_per_mol": 206.4}
{"ion_formed": "NC1CC(CO)[OH+]C1=O", "atom": "O", "proton_affinity_kcal_per_mol": 187.6}

CC#CC1OC1C(C)C:

{"ion_formed": "CC#CC1[OH+]C1C(C)C", "atom": "O", "proton_affinity_kcal_per_mol": 199.6}

OCCc1ccc(CF)cc1:

{"ion_formed": "[OH2+]CCc1ccc(CF)cc1", "atom": "O", "proton_affinity_kcal_per_mol": 193.5}

CCC1CCCC(Cc2ccccc2)N1:

{"ion_formed": "CCC1CCCC(Cc2ccccc2)[NH2+]1", "atom": "N", "proton_affinity_kcal_per_mol": 236.8}

Cc1ncc(Cl)cn1:

{"ion_formed": "Cc1ncc(Cl)c[nH+]1", "atom": "N", "proton_affinity_kcal_per_mol": 212.4}

O=C(Cc1ccc(F)cc1)C(O)C1CC1:

{"ion_formed": "OC(C(=[OH+])Cc1ccc(F)cc1)C1CC1", "atom": "O", "proton_affinity_kcal_per_mol": 205.5}
{"ion_formed": "O=C(Cc1ccc(F)cc1)C([OH2+])C1CC1", "atom": "O", "proton_affinity_kcal_per_mol": 199.9}

CSCCc1cccc(C(C)=O)c1:

{"ion_formed": "CSCCc1cccc(C(C)=[OH+])c1", "atom": "O", "proton_affinity_kcal_per_mol": 208.3}
{"ion_formed": "C[SH+]CCc1cccc(C(C)=O)c1", "atom": "S", "proton_affinity_kcal_per_mol": 206.7}

C#CCOCC=O:

{"ion_formed": "C#CCOCC=[OH+]", "atom": "O", "proton_affinity_kcal_per_mol": 193.3}
{"ion_formed": "C#CC[OH+]CC=O", "atom": "O", "proton_affinity_kcal_per_mol": 192.7}